Bond dissociation enthalpy by substituent, computed (gas phase, 298.15 K, ±0.5 kcal/mol)

| substituent | molecule | product | bond dissociation enthalpy (kcal/mol) |
| --- | --- | --- | --- |
| H | NCC(=O)NCBr | [NH]CC(=O)NCBr + [H] | 100.2 |
| isopropyl | CC(C)C(N)C(=O)NCBr | CC(C)C([NH])C(=O)NCBr + [H] | 100.3 |
| ethyl | CCC(N)C(=O)NCBr | CCC([NH])C(=O)NCBr + [H] | 100.4 |
| mercapto | NC(S)C(=O)NCBr | [NH]C(S)C(=O)NCBr + [H] | 100.5 |
| tert-butyl | CC(C)(C)C(N)C(=O)NCBr | CC(C)(C)C([NH])C(=O)NCBr + [H] | 100.7 |
| benzyl | NC(Cc1ccccc1)C(=O)NCBr | [NH]C(Cc1ccccc1)C(=O)NCBr + [H] | 100.8 |
| methyl | CC(N)C(=O)NCBr | CC([NH])C(=O)NCBr + [H] | 100.9 |
| cyclobutyl | NC(C(=O)NCBr)C1CCC1 | [NH]C(C(=O)NCBr)C1CCC1 + [H] | 100.9 |
| methoxy | COC(N)C(=O)NCBr | COC([NH])C(=O)NCBr + [H] | 100.9 |
| amino | NC(N)C(=O)NCBr | [NH]C(N)C(=O)NCBr + [H] | 101.0 |
| 4-fluorophenyl | NC(C(=O)NCBr)c1ccc(F)cc1 | [NH]C(C(=O)NCBr)c1ccc(F)cc1 + [H] | 101.1 |
| aminomethyl | NCC(N)C(=O)NCBr | [NH]C(CN)C(=O)NCBr + [H] | 101.4 |
| cyclopropyl | NC(C(=O)NCBr)C1CC1 | [NH]C(C(=O)NCBr)C1CC1 + [H] | 101.4 |
| vinyl | C=CC(N)C(=O)NCBr | C=CC([NH])C(=O)NCBr + [H] | 101.5 |
| phenyl | NC(C(=O)NCBr)c1ccccc1 | [NH]C(C(=O)NCBr)c1ccccc1 + [H] | 101.5 |
| carbamoyl | NC(=O)C(N)C(=O)NCBr | [NH]C(C(N)=O)C(=O)NCBr + [H] | 101.5 |
| dimethylamino | CN(C)C(N)C(=O)NCBr | CN(C)C([NH])C(=O)NCBr + [H] | 101.7 |
| methylthio | CSC(N)C(=O)NCBr | CSC([NH])C(=O)NCBr + [H] | 101.7 |
| ethynyl | C#CC(N)C(=O)NCBr | C#CC([NH])C(=O)NCBr + [H] | 101.8 |
| carboxy | NC(C(=O)O)C(=O)NCBr | [NH]C(C(=O)O)C(=O)NCBr + [H] | 101.8 |
| hydroxymethyl | NC(CO)C(=O)NCBr | [NH]C(CO)C(=O)NCBr + [H] | 101.9 |
| fluoro | NC(F)C(=O)NCBr | [NH]C(F)C(=O)NCBr + [H] | 102.4 |
| formyl | NC(C=O)C(=O)NCBr | [NH]C(C=O)C(=O)NCBr + [H] | 102.4 |
| methoxycarbonyl | COC(=O)C(N)C(=O)NCBr | COC(=O)C([NH])C(=O)NCBr + [H] | 102.5 |
| acetyl | CC(=O)C(N)C(=O)NCBr | CC(=O)C([NH])C(=O)NCBr + [H] | 102.6 |
| cyano | N#CC(N)C(=O)NCBr | N#CC([NH])C(=O)NCBr + [H] | 102.8 |
| hydroxy | NC(O)C(=O)NCBr | [NH]C(O)C(=O)NCBr + [H] | 102.9 |
| trifluoromethyl | NC(C(=O)NCBr)C(F)(F)F | [NH]C(C(=O)NCBr)C(F)(F)F + [H] | 103.1 |
| bromo | NC(Br)C(=O)NCBr | [NH]C(Br)C(=O)NCBr + [H] | 103.1 |
| acetamido | CC(=O)NC(N)C(=O)NCBr | CC(=O)NC([NH])C(=O)NCBr + [H] | 103.3 |
| chloro | NC(Cl)C(=O)NCBr | [NH]C(Cl)C(=O)NCBr + [H] | 104.2 |
| acetoxy | CC(=O)OC(N)C(=O)NCBr | CC(=O)OC([NH])C(=O)NCBr + [H] | 104.4 |
| methylsulfonyl | CS(=O)(=O)C(N)C(=O)NCBr | CS(=O)(=O)C([NH])C(=O)NCBr + [H] | 104.7 |
| nitro | NC(C(=O)NCBr)[N+](=O)[O-] | [NH]C(C(=O)NCBr)[N+](=O)[O-] + [H] | 107.0 |